## Computed conformers (gas phase, atoms numbered as in the SMILES, hydrogens last, machine-learned potential, ±0.4 kJ/mol)

### C=C[C@H](O/C=C\CCl)C(N)=O

conformer	shape	relative energy (kJ/mol)
1	C1-C2-C3-O4 -134°; C2-C3-O4-C5 165°; C3-O4-C5-C6 162°; C5-C6-C7-Cl8 -83°; C2-C3-C9-N10 95°	0.00
2	C1-C2-C3-O4 2°; C2-C3-O4-C5 79°; C3-O4-C5-C6 -167°; C5-C6-C7-Cl8 98°; C2-C3-C9-N10 115°	0.91
3	C1-C2-C3-O4 -19°; C2-C3-O4-C5 -63°; C3-O4-C5-C6 -162°; C5-C6-C7-Cl8 83°; C2-C3-C9-N10 151°	1.69
4	C1-C2-C3-O4 -126°; C2-C3-O4-C5 70°; C3-O4-C5-C6 -161°; C5-C6-C7-Cl8 114°; C2-C3-C9-N10 108°	7.00

### NC(=O)CC#CCS

conformer	shape	relative energy (kJ/mol)
1	H9-N1-C2-O3 -1°; N1-C2-C4-C5 1°; C6-C7-S8-H15 64°	0.00
2	H9-N1-C2-O3 0°; N1-C2-C4-C5 0°; C6-C7-S8-H15 -169°	4.46

### CC[C@H]1CC[C@H]1C(F)(F)F

conformer	shape	relative energy (kJ/mol)
1	C1-C2-C3-C4 67°; C5-C6-C7-F8 48°	0.00
2	C1-C2-C3-C4 176°; C5-C6-C7-F8 50°	1.52
3	C1-C2-C3-C4 178°; C5-C6-C7-F8 176°	5.72
4	C1-C2-C3-C4 -39°; C5-C6-C7-F8 166°	13.42
5	C1-C2-C3-C4 -34°; C5-C6-C7-F8 170°	14.06

### COc1ccc([C@H](C#N)C[Si](C)(C)C)cc1

conformer	shape	relative energy (kJ/mol)
1	C1-O2-C3-C4 0°; C5-C6-C7-C8 -123°; C6-C7-C10-Si11 -60°; C7-C10-Si11-C12 -165°	0.00
2	C1-O2-C3-C4 180°; C5-C6-C7-C8 -123°; C6-C7-C10-Si11 -59°; C7-C10-Si11-C12 -48°	0.23
3	C1-O2-C3-C4 0°; C5-C6-C7-C8 15°; C6-C7-C10-Si11 54°; C7-C10-Si11-C12 -76°	0.31
4	C1-O2-C3-C4 0°; C5-C6-C7-C8 -144°; C6-C7-C10-Si11 -178°; C7-C10-Si11-C12 -85°	2.62